**Calculated enthalpies of homolysis (gas phase, 298.15 K, some bonds left out, machine-learned potential, ±2 kJ/mol)**

C#CC1CC(CC)CCC1S

| bond | radicals formed | enthalpy of homolysis (kJ/mol) |
| --- | --- | --- |
| C-C | [C]#C + CCC1C[CH]C(S)CC1 | 526 |
| C-C | C#CC1C[CH]CCC1S + ethyl radical, [CH2]C | 368 |
| C-C | C#CC1CC([CH2])CCC1S + methyl radical, [CH3] | 375 |
| C-S | C#CC1[CH]CCC(CC)C1 + sulfanyl radical, [SH] | 318 |
| C-H | [C]#CC1CC(CC)CCC1S + hydrogen atom, [H] | 556 |
| C-H | C#C[C]1CC(CC)CCC1S + hydrogen atom, [H] | 369 |
| C-H | C#CC1[CH]C(CC)CCC1S + hydrogen atom, [H] | 420 |
| C-H | C#CC1C[C](CC)CCC1S + hydrogen atom, [H] | 409 |
| C-H | C#CC1CC([CH]C)CCC1S + hydrogen atom, [H] | 413 |
| C-H | C#CC1CC(C[CH2])CCC1S + hydrogen atom, [H] | 422 |
| C-H | C#CC1CC(CC)[CH]CC1S + hydrogen atom, [H] | 415 |
| C-H | C#CC1CC(CC)C[CH]C1S + hydrogen atom, [H] | 416 |
| C-H | C#CC1CC(CC)CC[C]1S + hydrogen atom, [H] | 394 |
| S-H | C#CC1CC(CC)CCC1[S] + hydrogen atom, [H] | 369 |

CC(C)CCc1cccc(Cl)c1

| bond | radicals formed | enthalpy of homolysis (kJ/mol) |
| --- | --- | --- |
| C-C | methyl radical, [CH3] + C[CH]CCc1cccc(Cl)c1 | 369 |
| C-C | isopropyl radical, C[CH]C + [CH2]Cc1cccc(Cl)c1 | 369 |
| C-C | [CH2]C(C)C + [CH2]c1cccc(Cl)c1 | 324 |
| C-C | [CH2]CC(C)C + Clc1c[c]ccc1 | 432 |
| C-Cl | CC(C)CCc1c[c]ccc1 + chlorine atom, [Cl] | 406 |
| C-H | [CH2]C(C)CCc1cccc(Cl)c1 + hydrogen atom, [H] | 426 |
| C-H | C[C](C)CCc1cccc(Cl)c1 + hydrogen atom, [H] | 403 |
| C-H | CC(C)[CH]Cc1cccc(Cl)c1 + hydrogen atom, [H] | 416 |
| C-H | CC(C)C[CH]c1cccc(Cl)c1 + hydrogen atom, [H] | 366 |
| C-H | CC(C)CCc1[c]ccc(Cl)c1 + hydrogen atom, [H] | 473 |
| C-H | CC(C)CCc1c[c]cc(Cl)c1 + hydrogen atom, [H] | 471 |
| C-H | CC(C)CCc1cc[c]c(Cl)c1 + hydrogen atom, [H] | 480 |
| C-H | CC(C)CCc1[c]c(Cl)ccc1 + hydrogen atom, [H] | 478 |

CCCC(N)CCO

| bond | radicals formed | enthalpy of homolysis (kJ/mol) |
| --- | --- | --- |
| C-C | methyl radical, [CH3] + [CH2]CC(N)CCO | 365 |
| C-C | ethyl radical, [CH2]C + [CH2]C(N)CCO | 364 |
| C-C | [CH2]CC + N[CH]CCO | 344 |
| C-N | CCC[CH]CCO + amino radical, [NH2] | 363 |
| C-C | CCC[CH]N + [CH2]CO | 351 |
| C-C | [CH2]C(N)CCC + [CH2]O | 368 |
| C-O | [CH2]CC(N)CCC + hydroxyl radical, [OH] | 399 |
| C-H | [CH2]CCC(N)CCO + hydrogen atom, [H] | 424 |
| C-H | C[CH]CC(N)CCO + hydrogen atom, [H] | 403 |
| C-H | CC[CH]C(N)CCO + hydrogen atom, [H] | 407 |
| C-H | CCC[C](N)CCO + hydrogen atom, [H] | 381 |
| N-H | CCCC([NH])CCO + hydrogen atom, [H] | 417 |
| C-H | CCCC(N)[CH]CO + hydrogen atom, [H] | 414 |
| C-H | CCCC(N)C[CH]O + hydrogen atom, [H] | 384 |
| O-H | CCCC(N)CC[O] + hydrogen atom, [H] | 441 |

C#CC(C)(N)O

| bond | radicals formed | enthalpy of homolysis (kJ/mol) |
| --- | --- | --- |
| C-C | [C]#C + C[C](N)O | 490 |
| C-C | C#C[C](N)O + methyl radical, [CH3] | 316 |
| C-N | C#C[C](C)O + amino radical, [NH2] | 314 |
| C-O | C#C[C](C)N + hydroxyl radical, [OH] | 341 |
| C-H | [C]#CC(C)(N)O + hydrogen atom, [H] | 558 |
| C-H | C#CC([CH2])(N)O + hydrogen atom, [H] | 434 |
| N-H | C#CC(C)([NH])O + hydrogen atom, [H] | 430 |
| O-H | C#CC(C)(N)[O] + hydrogen atom, [H] | 444 |

OCC1COC(S)C1

| bond | radicals formed | enthalpy of homolysis (kJ/mol) |
| --- | --- | --- |
| C-O | hydroxyl radical, [OH] + [CH2]C1COC(S)C1 | 395 |
| C-C | [CH2]O + SC1C[CH]CO1 | 356 |
| C-S | OCC1C[CH]OC1 + sulfanyl radical, [SH] | 299 |
| O-H | [O]CC1COC(S)C1 + hydrogen atom, [H] | 440 |
| C-H | O[CH]C1COC(S)C1 + hydrogen atom, [H] | 400 |
| C-H | OC[C]1COC(S)C1 + hydrogen atom, [H] | 406 |
| C-H | OCC1[CH]OC(S)C1 + hydrogen atom, [H] | 398 |
| C-H | OCC1CO[C](S)C1 + hydrogen atom, [H] | 385 |
| S-H | OCC1COC([S])C1 + hydrogen atom, [H] | 365 |
| C-H | OCC1[CH]C(S)OC1 + hydrogen atom, [H] | 410 |

CC(=O)C1(C)CCC(N)C(C(=O)OCN)([Si](C)(C)C)S1

| bond | radicals formed | enthalpy of homolysis (kJ/mol) |
| --- | --- | --- |
| C-C | methyl radical, [CH3] + CC1([C]=O)CCC(N)C(C(=O)OCN)([Si](C)(C)C)S1 | 359 |
| C-C | acetyl radical, C[C]=O + C[C]1CCC(N)C(C(=O)OCN)([Si](C)(C)C)S1 | 325 |
| C-C | CC(=O)[C]1CCC(N)C(C(=O)OCN)([Si](C)(C)C)S1 + methyl radical, [CH3] | 317 |
| C-N | CC(=O)C1(C)CC[CH]C(C(=O)OCN)([Si](C)(C)C)S1 + amino radical, [NH2] | 374 |
| C-C | CC(=O)C1(C)CCC(N)[C]([Si](C)(C)C)S1 + NCO[C]=O | 365 |
| C-O | CC(=O)C1(C)CCC(N)C([C]=O)([Si](C)(C)C)S1 + NC[O] | 414 |
| C-O | CC(=O)C1(C)CCC(N)C(C([O])=O)([Si](C)(C)C)S1 + [CH2]N | 348 |
| C-N | [CH2]OC(=O)C1([Si](C)(C)C)SC(C)(C(C)=O)CCC1N + amino radical, [NH2] | 404 |
| C-Si | CC(=O)C1(C)CCC(N)C(C(=O)OCN)([Si](C)C)S1 + methyl radical, [CH3] | 406 |
| C-H | [CH2]C(=O)C1(C)CCC(N)C(C(=O)OCN)([Si](C)(C)C)S1 + hydrogen atom, [H] | 418 |
| C-H | [CH2]C1(C(C)=O)CCC(N)C(C(=O)OCN)([Si](C)(C)C)S1 + hydrogen atom, [H] | 435 |
| C-H | CC(=O)C1(C)[CH]CC(N)C(C(=O)OCN)([Si](C)(C)C)S1 + hydrogen atom, [H] | 422 |
| C-H | CC(=O)C1(C)C[CH]C(N)C(C(=O)OCN)([Si](C)(C)C)S1 + hydrogen atom, [H] | 424 |
| C-H | CC(=O)C1(C)CC[C](N)C(C(=O)OCN)([Si](C)(C)C)S1 + hydrogen atom, [H] | 393 |
| N-H | CC(=O)C1(C)CCC([NH])C(C(=O)OCN)([Si](C)(C)C)S1 + hydrogen atom, [H] | 444 |
| C-H | CC(=O)C1(C)CCC(N)C(C(=O)O[CH]N)([Si](C)(C)C)S1 + hydrogen atom, [H] | 435 |
| N-H | CC(=O)C1(C)CCC(N)C(C(=O)OC[NH])([Si](C)(C)C)S1 + hydrogen atom, [H] | 436 |
| C-H | [CH2][Si](C)(C)C1(C(=O)OCN)SC(C)(C(C)=O)CCC1N + hydrogen atom, [H] | 439 |

C=CCN=CCBr

| bond | radicals formed | enthalpy of homolysis (kJ/mol) |
| --- | --- | --- |
| C-C | vinyl radical, [CH]=C + [CH2]N=CCBr | 366 |
| C-N | allyl radical, [CH2]C=C + [N]=CCBr | 259 |
| C-C | [CH]=NCC=C + [CH2]Br | 374 |
| C-Br | [CH2]C=NCC=C + bromine atom, [Br] | 247 |
| C-H | [CH]=CCN=CCBr + hydrogen atom, [H] | 466 |
| C-H | C=[C]CN=CCBr + hydrogen atom, [H] | 456 |
| C-H | C=C[CH]N=CCBr + hydrogen atom, [H] | 316 |
| C-H | C=CCN=[C]CBr + hydrogen atom, [H] | 415 |
| C-H | C=CCN=C[CH]Br + hydrogen atom, [H] | 371 |

O=C(O)c1ccc([N+](=O)[O-])nn1

| bond | radicals formed | enthalpy of homolysis (kJ/mol) |
| --- | --- | --- |
| C-O | O=[C]c1ccc([N+](=O)[O-])nn1 + hydroxyl radical, [OH] | 473 |
| C-C | O=[C]O + O=[N+]([O-])c1cc[c]nn1 | 429 |
| O-H | [O]C(=O)c1ccc([N+](=O)[O-])nn1 + hydrogen atom, [H] | 477 |
| C-H | O=C(O)c1[c]cc([N+](=O)[O-])nn1 + hydrogen atom, [H] | 485 |
| C-H | O=C(O)c1c[c]c([N+](=O)[O-])nn1 + hydrogen atom, [H] | 482 |
| C-N | O=C(O)c1cc[c]nn1 + O=[N+][O-] | 266 |